Bond strengths (calculated, gas phase, 298.15 K, ±0.5 kcal/mol):

C=Cc1c[nH]cn1

bond: radicals formed, bond dissociation enthalpy (kcal/mol)
C-C: [CH]=C + [c]1c[nH]cn1, 122.7
C-H: C=Cc1[c][nH]cn1 + [H], 120.4
C-H: C=Cc1c[nH][c]n1 + [H], 116.5
C-H: [CH]=Cc1c[nH]cn1 + [H], 112.2
C-H: C=[C]c1c[nH]cn1 + [H], 107.2
N-H: C=CC1=C[N]C=N1 + [H], 91.0

C=Cc1nc(C)c[nH]1

C-C: [CH]=C + Cc1c[nH][c]n1, 122.3
C-H: C=Cc1nc(C)[c][nH]1 + [H], 120.0
C-H: [CH]=Cc1nc(C)c[nH]1 + [H], 110.7
C-C: C=Cc1n[c]c[nH]1 + [CH3], 109.6
C-H: C=[C]c1nc(C)c[nH]1 + [H], 106.4
C-H: [CH2]c1c[nH]c(C=C)n1 + [H], 90.9
N-H: C=CC1=NC(C)=C[N]1 + [H], 87.0

C=Cc1nc(N)c[nH]1

C-C: [CH]=C + Nc1c[nH][c]n1, 123.1
C-H: [CH]=Cc1nc(N)c[nH]1 + [H], 110.8
C-H: C=Cc1nc(N)[c][nH]1 + [H], 109.8
C-N: C=Cc1n[c]c[nH]1 + [NH2], 108.5
C-H: C=[C]c1nc(N)c[nH]1 + [H], 105.2
N-H: C=Cc1nc([NH])c[nH]1 + [H], 86.5
N-H: C=CC1=NC(N)=C[N]1 + [H], 78.0

C=Cc1ncc[nH]1

C-C: [CH]=C + [c]1ncc[nH]1, 122.5
C-H: C=Cc1nc[c][nH]1 + [H], 120.1
C-H: C=Cc1n[c]c[nH]1 + [H], 117.5
C-H: [CH]=Cc1ncc[nH]1 + [H], 110.7
C-H: C=[C]c1ncc[nH]1 + [H], 106.7
N-H: C=CC1=NC=C[N]1 + [H], 89.3

CC(=O)c1ncc[nH]1

C-H: CC(=O)c1nc[c][nH]1 + [H], 120.4
C-H: CC(=O)c1n[c]c[nH]1 + [H], 117.6
C-C: C[C]=O + [c]1ncc[nH]1, 106.9
N-H: CC(=O)C1=NC=C[N]1 + [H], 102.9
C-H: [CH2]C(=O)c1ncc[nH]1 + [H], 95.7
C-C: [CH3] + O=[C]c1ncc[nH]1, 90.5